## Calculated vibrations (gas phase, harmonic)

### N[C@@H]1CCC=C[C@@H]1CO, C7H13NO

Frequencies (harmonic, cm-1): 81, 166, 197, 251, 261, 292, 360, 376, 438, 479, 530, 584, 699, 706, 741, 821, 880, 903, 946, 966, 994, 1003, 1012, 1073, 1086, 1095, 1116, 1125, 1176, 1186, 1238, 1272, 1280, 1296, 1344, 1361, 1378, 1388, 1414, 1428, 1435, 1472, 1484, 1498, 1518, 1652, 1700, 2966, 3006, 3018, 3023, 3038, 3066, 3083, 3088, 3151, 3173, 3486, 3572, 3698
Zero-point energy: 5.398 eV
Entropy at 298.15 K (vibrations below 60 cm^-1 counted as 60): 376.8 J/(mol K)
Rotational constants (GHz): 2.514, 1.376, 1.037

### N[C@@H]1CCC=C[C@H]1CO, C7H13NO

Frequencies (harmonic, cm-1): 77, 154, 195, 239, 267, 306, 363, 383, 408, 478, 514, 553, 683, 697, 740, 846, 878, 904, 929, 981, 985, 1004, 1050, 1069, 1094, 1106, 1129, 1136, 1170, 1197, 1228, 1262, 1273, 1291, 1333, 1370, 1377, 1385, 1392, 1422, 1436, 1484, 1490, 1496, 1519, 1652, 1702, 2974, 2987, 3012, 3020, 3023, 3066, 3072, 3074, 3146, 3171, 3481, 3569, 3651
Zero-point energy: 5.386 eV
Entropy at 298.15 K (vibrations below 60 cm^-1 counted as 60): 378.9 J/(mol K)
Rotational constants (GHz): 2.672, 1.305, 0.930